## Conformers (computed, gas phase, atoms numbered as in the SMILES, hydrogens last, from a machine-learned potential, ±0.4 kJ/mol)

### OB(O)[C@H]1CC[C@H]2SCCC[C@H]2C1

{"conformer": "1", "shape": "H14-O1-B2-O3 179°; O1-B2-O3-H15 0°; O1-B2-C4-C5 0°; B2 on C4 equatorial; S8 on C7 axial; C11 on C12 equatorial; C6 on C7 equatorial; C13 on C12 axial", "energy_above_the_lowest_kj_per_mol": 0.00}
{"conformer": "2", "shape": "H14-O1-B2-O3 -178°; O1-B2-O3-H15 178°; O1-B2-C4-C5 -153°; B2 on C4 equatorial; S8 on C7 axial; C11 on C12 equatorial; C6 on C7 equatorial; C13 on C12 axial", "energy_above_the_lowest_kj_per_mol": 10.41}
{"conformer": "3", "shape": "H14-O1-B2-O3 0°; O1-B2-O3-H15 -1°; O1-B2-C4-C5 -146°; B2 on C4 equatorial; S8 on C7 axial; C11 on C12 equatorial; C6 on C7 equatorial; C13 on C12 axial", "energy_above_the_lowest_kj_per_mol": 13.24}
{"conformer": "4", "shape": "H14-O1-B2-O3 0°; O1-B2-O3-H15 -1°; O1-B2-C4-C5 -50°; B2 on C4 equatorial; S8 on C7 axial; C11 on C12 equatorial; C6 on C7 equatorial; C13 on C12 axial", "energy_above_the_lowest_kj_per_mol": 14.97}

### OB(O)[C@H]1CC[C@H]2SCCC[C@@H]2C1

{"conformer": "1", "shape": "H14-O1-B2-O3 -180°; O1-B2-O3-H15 -1°; O1-B2-C4-C5 71°", "energy_above_the_lowest_kj_per_mol": 0.00}
{"conformer": "2", "shape": "H14-O1-B2-O3 179°; O1-B2-O3-H15 -179°; O1-B2-C4-C5 30°", "energy_above_the_lowest_kj_per_mol": 7.36}
{"conformer": "3", "shape": "H14-O1-B2-O3 0°; O1-B2-O3-H15 0°; O1-B2-C4-C5 -53°", "energy_above_the_lowest_kj_per_mol": 10.27}
{"conformer": "4", "shape": "H14-O1-B2-O3 -179°; O1-B2-O3-H15 179°; O1-B2-C4-C5 -35°", "energy_above_the_lowest_kj_per_mol": 10.96}
{"conformer": "5", "shape": "H14-O1-B2-O3 1°; O1-B2-O3-H15 -1°; O1-B2-C4-C5 -45°", "energy_above_the_lowest_kj_per_mol": 12.91}

### OB(O)[C@H]1CC[C@@H]2SCCC[C@H]2C1

{"conformer": "1", "shape": "H14-O1-B2-O3 179°; O1-B2-O3-H15 0°; O1-B2-C4-C5 156°; B2 on C4 equatorial; S8 on C7 equatorial; C11 on C12 equatorial; C6 on C7 equatorial; C13 on C12 equatorial", "energy_above_the_lowest_kj_per_mol": 0.00}
{"conformer": "2", "shape": "H14-O1-B2-O3 0°; O1-B2-O3-H15 1°; O1-B2-C4-C5 4°; B2 on C4 equatorial; S8 on C7 equatorial; C11 on C12 equatorial; C6 on C7 equatorial; C13 on C12 equatorial", "energy_above_the_lowest_kj_per_mol": 10.44}
{"conformer": "3", "shape": "H14-O1-B2-O3 1°; O1-B2-O3-H15 0°; O1-B2-C4-C5 66°; B2 on C4 equatorial; S8 on C7 equatorial; C11 on C12 equatorial; C6 on C7 equatorial; C13 on C12 equatorial", "energy_above_the_lowest_kj_per_mol": 10.63}
{"conformer": "4", "shape": "H14-O1-B2-O3 0°; O1-B2-O3-H15 0°; O1-B2-C4-C5 -50°; B2 on C4 equatorial; S8 on C7 equatorial; C11 on C12 equatorial; C6 on C7 equatorial; C13 on C12 equatorial", "energy_above_the_lowest_kj_per_mol": 11.24}
{"conformer": "5", "shape": "H14-O1-B2-O3 -180°; O1-B2-O3-H15 180°; O1-B2-C4-C5 -3°", "energy_above_the_lowest_kj_per_mol": 29.68}

### OB(O)[C@H]1CC[C@@H]2SCCC[C@@H]2C1

{"conformer": "1", "shape": "H14-O1-B2-O3 0°; O1-B2-O3-H15 -180°; O1-B2-C4-C5 -102°; B2 on C4 equatorial; S8 on C7 equatorial; C11 on C12 axial; C6 on C7 axial; C13 on C12 equatorial", "energy_above_the_lowest_kj_per_mol": 0.00}
{"conformer": "2", "shape": "H14-O1-B2-O3 -1°; O1-B2-O3-H15 1°; O1-B2-C4-C5 -75°; B2 on C4 equatorial; S8 on C7 equatorial; C11 on C12 axial; C6 on C7 axial; C13 on C12 equatorial", "energy_above_the_lowest_kj_per_mol": 10.74}
{"conformer": "3", "shape": "H14-O1-B2-O3 -180°; O1-B2-O3-H15 180°; O1-B2-C4-C5 -6°", "energy_above_the_lowest_kj_per_mol": 28.41}
{"conformer": "4", "shape": "H14-O1-B2-O3 1°; O1-B2-O3-H15 0°; O1-B2-C4-C5 -176°", "energy_above_the_lowest_kj_per_mol": 30.95}
{"conformer": "5", "shape": "H14-O1-B2-O3 0°; O1-B2-O3-H15 0°; O1-B2-C4-C5 130°", "energy_above_the_lowest_kj_per_mol": 31.69}